Heats of reaction (computed, gas phase, 298.15 K, ±0.9 kcal/mol):

{"reaction": "COC(=O)c1ccc2nc(S)[nH]c2c1 + nitric acid (O[N+](=O)[O-]) → COC(=O)c1cc([N+](=O)[O-])c2nc(S)[nH]c2c1 + water (O)", "type": "nitration of the aromatic ring with nitric acid", "delta_h_kcal_per_mol": -25.2}
{"reaction": "COC(=O)c1ccc2nc(S)[nH]c2c1 + water (O) → methanol (CO) + O=C(O)c1ccc2nc(S)[nH]c2c1", "type": "hydrolysis of the C(=O)-O bond", "delta_h_kcal_per_mol": 4.9}
{"reaction": "COC(=O)c1ccc2nc(SC)[nH]c2c1 + chlorine (ClCl) → COC(=O)c1ccc2nc(SCCl)[nH]c2c1 + hydrogen chloride (Cl)", "type": "chlorination of a saturated carbon", "delta_h_kcal_per_mol": -25.0}
{"reaction": "COC(=O)c1ccc2nc(SC)[nH]c2c1 + chlorine (ClCl) → COC(=O)c1cc2[nH]c(SC)nc2cc1Cl + hydrogen chloride (Cl)", "type": "chlorination of the aromatic ring", "delta_h_kcal_per_mol": -23.0}
{"reaction": "COC(=O)c1ccc2nc[nH]c2c1 + chlorine (ClCl) → O=C(OCCl)c1ccc2nc[nH]c2c1 + hydrogen chloride (Cl)", "type": "chlorination of a saturated carbon", "delta_h_kcal_per_mol": -26.9}
{"reaction": "COC(=O)c1ccc2nc[nH]c2c1 + chlorine (ClCl) → COC(=O)c1cc(Cl)c2nc[nH]c2c1 + hydrogen chloride (Cl)", "type": "chlorination of the aromatic ring", "delta_h_kcal_per_mol": -27.8}
{"reaction": "COC(=O)c1nc2ccc(C(C)(C)C)cc2[nH]1 + nitric acid (O[N+](=O)[O-]) → COC(=O)c1nc2cc([N+](=O)[O-])c(C(C)(C)C)cc2[nH]1 + water (O)", "type": "nitration of the aromatic ring with nitric acid", "delta_h_kcal_per_mol": -22.6}
{"reaction": "COC(=O)c1nc2ccc(C(C)(C)C)cc2[nH]1 + chlorine (ClCl) → COC(=O)c1nc2ccc(C(C)(C)C)c(Cl)c2[nH]1 + hydrogen chloride (Cl)", "type": "chlorination of the aromatic ring", "delta_h_kcal_per_mol": -26.0}
{"reaction": "COC(=O)c1nc2ccc(C(C)=O)cc2[nH]1 + methylamine (CN) → CN=C(C)c1ccc2nc(C(=O)OC)[nH]c2c1 + water (O)", "type": "imine formation with methylamine", "delta_h_kcal_per_mol": 0.8}
{"reaction": "COC(=O)c1nc2ccc(C(C)=O)cc2[nH]1 + methane (C) → CC(=O)c1ccc2nc(C)[nH]c2c1 + methyl formate (COC=O)", "type": "exchange of groups with methane", "delta_h_kcal_per_mol": 4.8}
{"reaction": "COC(=O)c1nc2ccc(C(C)C)cc2[nH]1 + chlorine (ClCl) → COC(=O)c1nc2ccc(C(C)CCl)cc2[nH]1 + hydrogen chloride (Cl)", "type": "chlorination of a saturated carbon", "delta_h_kcal_per_mol": -28.7}
{"reaction": "COC(=O)c1nc2ccc(C(C)C)cc2[nH]1 + chlorine (ClCl) → COC(=O)c1nc2ccc(C(C)C)c(Cl)c2[nH]1 + hydrogen chloride (Cl)", "type": "chlorination of the aromatic ring", "delta_h_kcal_per_mol": -29.2}
{"reaction": "COC(=O)c1nc2ccc(C(F)(F)F)cc2[nH]1 + methane (C) → methyl formate (COC=O) + Cc1nc2ccc(C(F)(F)F)cc2[nH]1", "type": "exchange of groups with methane", "delta_h_kcal_per_mol": 5.0}
{"reaction": "COC(=O)c1nc2ccc(C(F)(F)F)cc2[nH]1 + nitric acid (O[N+](=O)[O-]) → COC(=O)c1nc2c([N+](=O)[O-])cc(C(F)(F)F)cc2[nH]1 + water (O)", "type": "nitration of the aromatic ring with nitric acid", "delta_h_kcal_per_mol": -23.1}
{"reaction": "COC(=O)c1nc2ccc(C(N)=O)cc2[nH]1 + chlorine (ClCl) → COC(=O)c1nc2ccc(C(N)=O)c(Cl)c2[nH]1 + hydrogen chloride (Cl)", "type": "chlorination of the aromatic ring", "delta_h_kcal_per_mol": -26.2}
{"reaction": "COC(=O)c1nc2ccc(C(N)=O)cc2[nH]1 + chlorine (ClCl) → COC(=O)c1nc2c(Cl)cc(C(N)=O)cc2[nH]1 + hydrogen chloride (Cl)", "type": "chlorination of the aromatic ring", "delta_h_kcal_per_mol": -27.7}
{"reaction": "COC(=O)c1nc2ccc(C)cc2[nH]1 + methane (C) → methyl formate (COC=O) + Cc1ccc2nc(C)[nH]c2c1", "type": "exchange of groups with methane", "delta_h_kcal_per_mol": 6.1}
{"reaction": "COC(=O)c1nc2ccc(C)cc2[nH]1 + nitric acid (O[N+](=O)[O-]) → COC(=O)c1nc2ccc(C)c([N+](=O)[O-])c2[nH]1 + water (O)", "type": "nitration of the aromatic ring with nitric acid", "delta_h_kcal_per_mol": -29.9}
{"reaction": "COC(=O)c1nc2ccc(C3CC3)cc2[nH]1 + chlorine (ClCl) → COC(=O)c1nc2c(Cl)cc(C3CC3)cc2[nH]1 + hydrogen chloride (Cl)", "type": "chlorination of the aromatic ring", "delta_h_kcal_per_mol": -28.3}
{"reaction": "COC(=O)c1nc2ccc(C3CC3)cc2[nH]1 + chlorine (ClCl) → COC(=O)c1nc2ccc(C3CC3Cl)cc2[nH]1 + hydrogen chloride (Cl)", "type": "chlorination of a saturated carbon", "delta_h_kcal_per_mol": -27.6}
{"reaction": "COC(=O)c1nc2ccc(CN)cc2[nH]1 + water (O) → methanol (CO) + NCc1ccc2nc(C(=O)O)[nH]c2c1", "type": "hydrolysis of the C(=O)-O bond", "delta_h_kcal_per_mol": 2.3}
{"reaction": "COC(=O)c1nc2ccc(CN)cc2[nH]1 + chlorine (ClCl) → COC(=O)c1nc2ccc(CN)c(Cl)c2[nH]1 + hydrogen chloride (Cl)", "type": "chlorination of the aromatic ring", "delta_h_kcal_per_mol": -30.0}
{"reaction": "COC(=O)c1nc2ccc(CO)cc2[nH]1 + chlorine (ClCl) → COC(=O)c1nc2cc(Cl)c(CO)cc2[nH]1 + hydrogen chloride (Cl)", "type": "chlorination of the aromatic ring", "delta_h_kcal_per_mol": -29.2}
{"reaction": "COC(=O)c1nc2ccc(CO)cc2[nH]1 + nitric acid (O[N+](=O)[O-]) → COC(=O)c1nc2c([N+](=O)[O-])cc(CO)cc2[nH]1 + water (O)", "type": "nitration of the aromatic ring with nitric acid", "delta_h_kcal_per_mol": -25.3}